**Geometry, computed (isolated molecules, Å, at the energy minimum)**

NC(N)(/C=N/O)c1cn[nH]n1, C4H8N6O

Rotational constants (GHz): 2.016, 0.680, 0.643

19
NC(N)(/C=N/O)c1cn[nH]n1
H 0.2709 -2.5500 -0.1789
N -0.6832 -0.4432 -2.3266
C 0.2075 0.5286 0.9281
N -0.5005 1.4606 2.6483
C 0.7745 1.8037 1.0421
N 0.4380 -1.8179 0.5007
H -0.2679 -1.8868 1.2241
C 0.3766 -0.5054 -0.1527
N 0.3097 2.3782 2.1514
N -0.6061 0.3328 1.9659
H -0.9978 1.6057 3.5078
H -1.6766 -0.4235 -3.9014
C -0.8295 -0.4353 -1.0654
O -1.9241 -0.4638 -2.9752
N 1.5800 -0.2119 -0.8969
H 2.3595 -0.6514 -0.4262
H 1.4717 2.2996 0.3944
H -1.8141 -0.4385 -0.6041
H 1.5114 -0.5815 -1.8354

COC(=O)/C=C/[C@H](C=O)[C@H]1CO1, C8H10O4

Rotational constants (GHz): 1.758, 0.430, 0.365

22
COC(=O)/C=C/[C@H](C=O)[C@H]1CO1
C -2.6360 1.5428 -1.7350
O -2.4391 -1.8524 -2.2100
H -2.6884 2.0077 -2.7100
H -2.4735 -0.1668 0.2950
H -0.4376 -1.5737 1.0460
C 1.8055 -0.3023 1.2346
H -2.1968 -2.6115 -0.3641
H 4.6836 1.0695 1.6170
C -2.1421 -1.7455 -1.0476
O 1.8581 -1.2493 1.9804
C -0.4399 -0.7036 0.3969
O 2.8100 0.5722 1.0718
C -1.6793 -0.4494 -0.4099
C 0.6518 0.0610 0.3819
H -3.5754 1.4258 -1.2094
H 0.7323 0.9585 -0.2138
C 3.9661 0.2979 1.8700
O -1.5389 1.9714 -0.9185
H 4.3596 -0.6880 1.6375
H -0.7963 0.4583 -2.2056
C -1.5351 0.6379 -1.4328
H 3.7115 0.3393 2.9257

C=Cc1sc(O)cc1COc1cocn1, C10H9NO3S

Rotational constants (GHz): 0.798, 0.391, 0.330

24
C=Cc1sc(O)cc1COc1cocn1
N 0.4343 1.8659 1.4379
C 0.5135 -0.4707 -1.2518
C -0.7323 1.1734 1.7073
H 2.1267 2.0767 2.7088
O 0.5555 0.9707 3.4690
H -2.3336 1.1711 -1.0644
H -0.7324 1.8709 -0.7820
H -1.3133 0.0161 3.5378
O -1.7744 1.1445 0.8580
C 1.1398 1.7016 2.5072
C -1.3960 1.0484 -0.5279
C 2.7177 0.2997 -2.0877
O -1.0827 -3.8963 -1.0299
S 0.8407 -2.1604 -1.4913
H 3.4390 1.0942 -2.2025
H 2.9825 -0.6729 -2.4816
H 1.3278 1.5140 -1.0997
H -1.9929 -3.9890 -0.7372
C -0.7792 -0.2780 -0.8324
H -2.5447 -1.5462 -0.3702
C -1.5168 -1.4958 -0.6990
C 1.5450 0.5254 -1.4827
C -0.6604 0.6167 2.9376
C -0.7638 -2.5800 -1.0234

O=[N+]([O-])c1nocc1/N=C/c1nnc(/C=N/O)nc1F, C8H4FN7O4

Rotational constants (GHz): 0.999, 0.132, 0.120

24
O=[N+]([O-])c1nocc1/N=C/c1nnc(/C=N/O)nc1F
O -0.1261 3.2707 4.0092
N -2.2986 1.6828 4.4079
H 2.2401 -2.6456 -6.2773
O -0.5683 3.0686 1.8848
N 2.3563 -0.3200 -1.5189
C 0.4108 -0.1691 -0.2995
N -1.3788 0.0429 1.2808
C -1.5733 1.6339 3.3257
C -0.1662 0.2846 0.9664
H 0.5476 0.8131 1.5977
C -1.8647 0.5067 2.4968
C -2.8460 -0.1059 3.2137
N -0.6783 2.7484 3.0617
N 1.7155 0.0573 -0.4219
F -1.5577 -1.0250 -1.2879
C 2.4399 -1.3140 -3.6493
N 0.3336 -1.1771 -2.4453
N 1.8651 -1.9132 -4.6198
O 2.7776 -2.1994 -5.6179
C -0.2668 -0.8009 -1.3638
H 3.4986 -1.0825 -3.6482
C 1.6547 -0.9209 -2.4799
H -3.4134 -1.0022 3.0405
O -3.1016 0.5668 4.3446

O=[N+]([O-])c1nocc1/N=C/c1nnc(/C=N\O)nc1F, C8H4FN7O4

Rotational constants (GHz): 0.942, 0.143, 0.128

24
O=[N+]([O-])c1nocc1/N=C/c1nnc(/C=N\O)nc1F
N 0.8849 1.2021 -0.7463
C 1.5732 1.6888 -1.8498
H 0.7943 -0.7719 -1.4599
O -0.2273 0.0928 -3.5362
C -1.5108 -1.7791 2.3683
C -0.1852 -0.5783 0.4362
H -2.2569 -0.2932 4.0625
F -0.5391 1.4348 1.6291
H 2.7102 3.4097 -1.0027
H -2.3181 -3.5828 3.2365
O 1.4412 -0.2231 -4.9018
N 0.9034 0.3115 -3.9537
C -2.2353 -2.5183 3.3957
N -0.3841 -1.8976 0.3899
N -1.0437 -2.5132 1.3523
C -0.6982 0.1399 1.5296
N -2.7967 -2.0866 4.4740
O -2.7476 -0.7602 4.7652
C 1.6520 1.3269 -3.2310
O 2.9334 3.0082 -3.0142
N -1.3545 -0.4442 2.4864
C 2.4078 2.7637 -1.8071
C 0.5563 -0.0297 -0.6997
N 2.4406 2.0999 -3.9234

O=[N+]([O-])c1nocc1/N=C\c1nnc(/C=N\O)nc1F, C8H4FN7O4

Rotational constants (GHz): 0.702, 0.219, 0.193

24
O=[N+]([O-])c1nocc1/N=C\c1nnc(/C=N\O)nc1F
C -0.8387 0.5345 -1.8108
N 0.6769 0.2055 -0.0498
C -0.2352 1.4298 2.4408
C -1.0050 1.9399 0.2590
O -0.3771 -2.1751 2.1819
H 0.7644 2.9620 3.7149
N -0.2926 -0.3904 -2.5381
H -1.6121 2.6260 -0.3222
C -0.1735 0.0353 2.7393
N 1.2579 -0.7396 -0.7643
O 0.2039 -2.0254 -4.6202
N 0.5198 -0.2380 3.8082
F -1.8682 1.1760 -2.3222
H 2.2662 -2.5526 -2.1793
N -0.9028 2.2069 1.5008
C 0.7612 -1.0197 -1.9767
H -0.2476 -1.3307 -4.1054
N 1.2165 -2.5493 -3.8815
C 1.4454 -2.0835 -2.7006
N -0.8312 -1.0581 2.0531
C 0.4955 1.9525 3.4621
O -1.8100 -0.7465 1.3799
C -0.3805 0.8601 -0.5279
O 0.9668 0.9804 4.2590